Conformers (calculated, gas phase, atoms numbered as in the SMILES, hydrogens last, ±0.1 kcal/mol):

**C[C@H](O)c1n[nH]c2c1[C@](NO)(OCc1cnsn1)[C@H](P(C)C)C2**

conformer,shape,ΔE (kcal/mol)
1,C1-C2-O3-H28 174°; C1-C2-C4-N5 -139°; C8-C9-N10-O11 58°; C9-N10-O11-H31 -98°; C8-C9-O12-C13 49°; hydrogen bond O11-H···O3 1.98 Å,0.00
2,C1-C2-O3-H28 173°; C1-C2-C4-N5 -138°; C8-C9-N10-O11 56°; C9-N10-O11-H31 -99°; C8-C9-O12-C13 57°; hydrogen bond O11-H···O3 1.97 Å,0.42
3,C1-C2-O3-H28 -67°; C1-C2-C4-N5 -91°; C8-C9-N10-O11 61°; C9-N10-O11-H31 -102°; C8-C9-O12-C13 48°; hydrogen bond O11-H···O3 2.05 Å,0.53
4,C1-C2-O3-H28 -79°; C1-C2-C4-N5 -82°; C8-C9-N10-O11 62°; C9-N10-O11-H31 -104°; C8-C9-O12-C13 60°; hydrogen bond O11-H···O3 2.11 Å,2.39
5,C1-C2-O3-H28 -126°; C1-C2-C4-N5 120°; C8-C9-N10-O11 161°; C9-N10-O11-H31 114°; C8-C9-O12-C13 53°; hydrogen bond O3-H···N5 2.01 Å,3.30

**C[C@H](O)c1n[nH]c2c1[C@@](NO)(OCc1cnsn1)[C@@H](P(C)C)C2**

conformer,shape,ΔE (kcal/mol)
1,C1-C2-O3-H28 65°; C1-C2-C4-N5 4°; C8-C9-N10-O11 -54°; C9-N10-O11-H31 95°; C8-C9-O12-C13 -55°; hydrogen bond O11-H···O3 1.91 Å,0.00
2,C1-C2-O3-H28 -58°; C1-C2-C4-N5 26°; C8-C9-N10-O11 -55°; C9-N10-O11-H31 101°; C8-C9-O12-C13 -54°; hydrogen bond O11-H···O3 1.97 Å,1.47
3,C1-C2-O3-H28 -58°; C1-C2-C4-N5 27°; C8-C9-N10-O11 -57°; C9-N10-O11-H31 101°; C8-C9-O12-C13 -51°; hydrogen bond O11-H···O3 1.95 Å,2.20
4,C1-C2-O3-H28 -65°; C1-C2-C4-N5 23°; C8-C9-N10-O11 69°; C9-N10-O11-H31 -101°; C8-C9-O12-C13 35°; hydrogen bond O11-H···O3 1.96 Å,2.97
5,C1-C2-O3-H28 -70°; C1-C2-C4-N5 -68°; C8-C9-N10-O11 -168°; C9-N10-O11-H31 -89°; C8-C9-O12-C13 -51°; hydrogen bond O11-H···N18 1.94 Å,3.63

**C[C@H](O)c1nc(F)ns1**

conformer,shape,ΔE (kcal/mol)
1,C1-C2-O3-H14 162°; C1-C2-C4-N5 -71°,0.00
2,C1-C2-O3-H14 -38°; C1-C2-C4-N5 -51°,0.05
3,C1-C2-O3-H14 48°; C1-C2-C4-N5 -62°,0.15
4,C1-C2-O3-H14 -81°; C1-C2-C4-N5 84°,1.06

**C[C@@H](Cc1cncnc1[C@H](C)O)P(C)C**

conformer,shape,ΔE (kcal/mol)
1,C1-C2-C3-C4 -180°; C2-C3-C4-C5 -101°; N8-C9-C10-C11 76°; C9-C10-O12-H28 43°; C1-C2-P13-C14 52°; hydrogen bond O12-H···N8 2.21 Å,0.00
2,C1-C2-C3-C4 -59°; C2-C3-C4-C5 -51°; N8-C9-C10-C11 98°; C9-C10-O12-H28 25°; C1-C2-P13-C14 56°; hydrogen bond O12-H···N8 2.01 Å,1.21
3,C1-C2-C3-C4 -68°; C2-C3-C4-C5 -56°; N8-C9-C10-C11 98°; C9-C10-O12-H28 25°; C1-C2-P13-C14 -85°; hydrogen bond O12-H···N8 2.01 Å,1.32
4,C1-C2-C3-C4 -64°; C2-C3-C4-C5 -70°; N8-C9-C10-C11 7°; C9-C10-O12-H28 174°; C1-C2-P13-C14 168°,3.39

**C[C@H](O)c1nscc1Cl**

conformer,shape,ΔE (kcal/mol)
1,C1-C2-O3-H14 -99°; C1-C2-C4-N5 102°; hydrogen bond O3-H···N5 2.12 Å,0.00
2,C1-C2-O3-H14 170°; C1-C2-C4-N5 7°,1.45
3,C1-C2-O3-H14 -57°; C1-C2-C4-N5 -107°,1.83
4,C1-C2-O3-H14 64°; C1-C2-C4-N5 15°,2.95
5,C1-C2-O3-H14 49°; C1-C2-C4-N5 -111°,3.52

**C[C@H](O)n1ccnc1**

conformer,shape,ΔE (kcal/mol)
1,C1-C2-O3-H13 -179°; C1-C2-N4-C5 59°,0.00
2,C1-C2-O3-H13 -64°; C1-C2-N4-C5 -173°,1.21
3,C1-C2-O3-H13 44°; C1-C2-N4-C5 58°,2.56
4,C1-C2-O3-H13 35°; C1-C2-N4-C5 -97°,3.24